**Conformers, computed (gas phase, atoms numbered as in the SMILES, hydrogens last, from a machine-learned potential, ±0.4 kJ/mol)**

**CS(=O)(=O)[C@@H]1Nc2ccc(C(F)(F)F)cc2CO1**

{"conformer": "1", "shape": "C1-S2-C5-N6 -176°; C9-C10-C11-F12 -85°", "delta_e_kj_per_mol": 0.0}
{"conformer": "2", "shape": "C1-S2-C5-N6 71°; C9-C10-C11-F12 30°", "delta_e_kj_per_mol": 1.2}
{"conformer": "3", "shape": "C1-S2-C5-N6 151°; C9-C10-C11-F12 88°; hydrogen bond N6-H···O4 2.19 Å", "delta_e_kj_per_mol": 8.8}
{"conformer": "4", "shape": "C1-S2-C5-N6 151°; C9-C10-C11-F12 31°; hydrogen bond N6-H···O4 2.20 Å", "delta_e_kj_per_mol": 9.0}

**CS(=O)(=O)[C@@H]1OC[C@@](O)([C@H](O)n2cnnn2)S1**

{"conformer": "1", "shape": "C1-S2-C5-O6 -56°; C7-C8-O9-H24 -70°; C7-C8-C10-O11 -71°; C8-C10-O11-H26 -43°; C8-C10-N12-C13 59°; hydrogen bond O9-H···O4 1.78 Å; hydrogen bond O11-H···O9 2.13 Å", "delta_e_kj_per_mol": 0.0}
{"conformer": "2", "shape": "C1-S2-C5-O6 -55°; C7-C8-O9-H24 -71°; C7-C8-C10-O11 -61°; C8-C10-O11-H26 174°; C8-C10-N12-C13 54°; hydrogen bond O9-H···O3 1.81 Å", "delta_e_kj_per_mol": 7.7}
{"conformer": "3", "shape": "C1-S2-C5-O6 176°; C7-C8-O9-H24 -65°; C7-C8-C10-O11 -71°; C8-C10-O11-H26 -39°; C8-C10-N12-C13 66°; hydrogen bond O9-H···O3 1.77 Å; hydrogen bond O11-H···O9 2.12 Å", "delta_e_kj_per_mol": 7.9}
{"conformer": "4", "shape": "C1-S2-C5-O6 -180°; C7-C8-O9-H24 -58°; C7-C8-C10-O11 179°; C8-C10-O11-H26 46°; C8-C10-N12-C13 93°; hydrogen bond O9-H···O4 1.87 Å; hydrogen bond O11-H···O9 2.17 Å", "delta_e_kj_per_mol": 8.7}
{"conformer": "5", "shape": "C1-S2-C5-O6 -55°; C7-C8-O9-H24 -71°; C7-C8-C10-O11 59°; C8-C10-O11-H26 -88°; C8-C10-N12-C13 -84°; hydrogen bond O9-H···O3 1.80 Å; hydrogen bond O11-H···N16 2.18 Å", "delta_e_kj_per_mol": 9.2}

**CS(=O)(=O)[C@@H]1OC[C@H]1CCO**

{"conformer": "1", "shape": "C1-S2-C5-O6 -63°; C7-C8-C9-C10 173°; C8-C9-C10-O11 -64°; C9-C10-O11-H23 87°; hydrogen bond O11-H···O4 2.00 Å", "delta_e_kj_per_mol": 0.0}
{"conformer": "2", "shape": "C1-S2-C5-O6 -67°; C7-C8-C9-C10 162°; C8-C9-C10-O11 55°; C9-C10-O11-H23 -91°; hydrogen bond O11-H···O4 2.09 Å", "delta_e_kj_per_mol": 4.6}
{"conformer": "3", "shape": "C1-S2-C5-O6 43°; C7-C8-C9-C10 165°; C8-C9-C10-O11 56°; C9-C10-O11-H23 -91°; hydrogen bond O11-H···O4 2.02 Å", "delta_e_kj_per_mol": 9.0}
{"conformer": "4", "shape": "C1-S2-C5-O6 -59°; C7-C8-C9-C10 -75°; C8-C9-C10-O11 -62°; C9-C10-O11-H23 179°", "delta_e_kj_per_mol": 16.5}

**CS(=O)(=O)[C@@H]1[C@@H](CC[C@@H]2CCC[C@@H](N)C2)CCO[C@@H]1S(C)(=O)=O**

{"conformer": "1", "shape": "C1-S2-C5-C6 -163°; C5-C6-C7-C8 -53°; C6-C7-C8-C9 -51°; C7-C8-C9-C10 -60°; C12-C13-N14-H41 -62°; S2 on C5 axial; C7 on C6 axial; S20 on C19 equatorial; C8 on C9 axial; N14 on C13 equatorial", "delta_e_kj_per_mol": 0.0}
{"conformer": "2", "shape": "C1-S2-C5-C6 64°; C5-C6-C7-C8 -171°; C6-C7-C8-C9 54°; C7-C8-C9-C10 -176°; C12-C13-N14-H41 -60°", "delta_e_kj_per_mol": 3.3}
{"conformer": "3", "shape": "C1-S2-C5-C6 -124°; C5-C6-C7-C8 -177°; C6-C7-C8-C9 176°; C7-C8-C9-C10 60°; C12-C13-N14-H41 -60°", "delta_e_kj_per_mol": 6.8}
{"conformer": "4", "shape": "C1-S2-C5-C6 90°; C5-C6-C7-C8 -65°; C6-C7-C8-C9 180°; C7-C8-C9-C10 -174°; C12-C13-N14-H41 -61°; S2 on C5 axial; C7 on C6 axial; S20 on C19 equatorial; C8 on C9 axial; N14 on C13 equatorial", "delta_e_kj_per_mol": 8.8}
{"conformer": "5", "shape": "C1-S2-C5-C6 -166°; C5-C6-C7-C8 -69°; C6-C7-C8-C9 177°; C7-C8-C9-C10 -172°; C12-C13-N14-H41 -178°", "delta_e_kj_per_mol": 10.4}